# Computed enthalpies of isomers (isolated molecules, 298.15 K, ±0.3 kcal/mol)

## C11H10N2O2

isomer: relative enthalpy (kcal/mol)
COCC(=O)/N=C/c1ccc(C#N)cc1: 0.0
COCC(=O)/N=C\c1ccc(C#N)cc1: 3.5

## C5H8ClNO

CCC(=O)/N=C/CCl: 0.0
CC(=O)[C@H]1C[N@]1CCl: 20.2

## C4H7F2N

C/N=C(\C)C(F)F: 0.0
N=C(CF)CCF: 2.7
FC(F)[C@H]1CCN1: 10.8
CN=C(CF)CF: 14.6
F[C@H]1CCN(F)C1: 36.0

## C18H27N3O2S

O=S(=O)(N[C@H]1CCc2ccccc21)[C@H]1C[C@H]2CCCCN[C@@H]2CN1: 0.0
O=S(=O)(N[C@H]1CCc2ccccc21)[C@@H]1C[C@H]2CCCCN[C@H]2CN1: 0.8
O=S(=O)(N[C@H]1CCc2ccccc21)[C@@H]1C[C@H]2CCCCN[C@@H]2CN1: 0.8
O=S(=O)(N[C@H]1CCc2ccccc21)[C@H]1C[C@@H]2CCCCN[C@@H]2CN1: 3.2

## C8H11N3OS

C(=N\c1cc[nH]n1)/[C@H]1COCSC1: 0.0
C(=N/c1cc[nH]n1)/[C@H]1COCSC1: 2.9

## C11H15N3O2

CO[C@H]1CC[C@@H](CC(=O)c2nccnn2)C1: 0.0
CO[C@H]1CC[C@H](CC(=O)c2nccnn2)C1: 0.4